**Geometry of CC/C(=N\O)C(=O)OC, C5H9NO3 (computed, gas phase, Å, at the energy minimum)**

18
CC/C(=N\O)C(=O)OC C5H9NO3
C 1.76 1.62 -2.23
H 0.98 1.88 -2.94
N 0.18 0.96 1.43
H 0.05 1.25 3.26
C -0.33 0.27 0.48
H -0.25 -2.11 1.84
H -1.62 -2.87 1.02
H -1.97 -0.78 -0.31
C 0.26 0.48 -0.87
O 1.18 1.44 -0.93
O -0.08 -0.18 -1.82
H 2.47 2.43 -2.11
C -0.82 -2.13 0.92
H -0.17 -2.45 0.11
H 2.25 0.71 -2.55
O -0.41 0.66 2.66
C -1.41 -0.75 0.62
H -2.08 -0.45 1.43

Rotational constants (GHz): 2.584, 1.128, 0.839